Distorted molecules, computed positions (bohr) and forces (hartree/bohr, ±0.00018). Atoms in the order of the SMILES, hydrogens last

## FCC=C=COc1ccccc1

Energy above the relaxed shape: 0.1990 hartree

21
positions, forces
F -5.019 2.826 6.385 0.0187 -0.0213 -0.0500
C -3.959 2.002 3.868 0.0068 0.0107 0.0231
C -1.299 0.689 4.142 -0.1092 -0.0937 -0.0486
C -1.438 -1.738 3.136 0.0492 0.0039 0.0016
C -0.602 -4.047 1.995 -0.0853 0.1108 0.2341
O -0.023 -4.136 -0.172 0.0732 -0.0415 -0.1884
C 1.161 -2.127 -1.316 -0.1881 -0.0387 -0.1280
C 3.311 -1.244 -1.004 0.1311 0.0301 0.1184
C 3.944 1.040 -2.007 0.1009 0.1208 -0.0660
C 2.843 2.400 -4.042 -0.0814 -0.0990 -0.0118
C 0.461 1.017 -4.854 0.0083 0.0028 0.0145
C -0.324 -1.222 -3.619 0.0356 0.0409 0.0467
H -5.513 1.174 2.585 0.0283 -0.0004 0.0328
H -3.373 3.687 2.948 -0.0074 0.0271 -0.0043
H -0.106 1.374 5.497 0.0373 0.0191 0.0238
H -0.959 -5.593 3.245 0.0009 -0.0217 -0.0103
H 4.247 -1.881 0.849 -0.0014 0.0089 -0.0336
H 5.913 2.188 -1.688 -0.0429 -0.0445 0.0115
H 3.327 3.600 -5.643 0.0201 0.0140 0.0267
H -0.808 1.866 -6.345 0.0180 -0.0130 0.0169
H -2.261 -1.722 -3.697 -0.0127 -0.0154 -0.0092

Bond to hydrogen, length, relaxed length, force on H away from its neighbour:
C2–H13 2.179 2.054 -0.0393
C2–H14 2.007 2.059 0.0226
C3–H15 1.931 2.050 0.0465
C5–H16 2.020 2.039 0.0101
C8–H17 2.172 2.042 -0.0319
C9–H18 2.301 2.042 -0.0573
C10–H19 2.059 2.041 -0.0079
C11–H20 2.134 2.042 -0.0277
C12–H21 2.002 2.042 0.0165

## NC(=O)Cc1ccccc1

Energy above the relaxed shape: 0.0056 hartree

19
positions, forces
N 0.623 -3.750 2.655 0.0004 0.0003 0.0008
C -0.512 -4.674 0.555 0.0000 -0.0005 -0.0004
O -1.034 -6.896 0.300 -0.0001 0.0000 0.0000
C -1.110 -2.772 -1.529 0.0000 -0.0001 -0.0001
C -0.451 -0.064 -0.997 -0.0005 0.0020 0.0007
C -2.184 1.535 0.184 -0.0003 -0.0007 -0.0001
C -1.552 4.022 0.745 0.0004 0.0001 0.0001
C 0.832 4.946 0.135 -0.0004 0.0008 0.0002
C 2.573 3.372 -1.045 -0.0011 0.0003 0.0005
C 1.933 0.886 -1.606 -0.0480 0.0426 0.0326
H 1.030 -4.962 4.056 -0.0001 0.0003 -0.0004
H 1.026 -1.909 2.841 -0.0002 -0.0003 0.0000
H -0.128 -3.453 -3.207 0.0000 0.0000 0.0002
H -3.124 -2.975 -1.905 0.0000 -0.0001 -0.0001
H -4.041 0.821 0.661 0.0000 0.0002 0.0000
H -2.920 5.236 1.654 0.0000 0.0001 0.0000
H 1.321 6.882 0.564 0.0000 -0.0002 0.0000
H 4.426 4.080 -1.536 0.0000 -0.0001 0.0000
H 3.184 -0.237 -2.453 0.0499 -0.0446 -0.0339

Bond to hydrogen, length, relaxed length, force on H away from its neighbour:
N1–H11 1.897 1.897 -0.0005
N1–H12 1.894 1.894 -0.0003
C4–H13 2.060 2.060 -0.0002
C4–H14 2.059 2.059 0.0000
C6–H15 2.046 2.046 -0.0001
C7–H16 2.042 2.042 0.0001
C8–H17 2.042 2.042 -0.0002
C9–H18 2.044 2.044 0.0000
C10–H19 1.882 2.046 0.0750

## CCc1ncccc1COC

Energy above the relaxed shape: 0.0157 hartree

24
positions, forces
C 0.933 -1.590 4.608 -0.0020 -0.0108 -0.0232
C 0.667 -3.119 2.084 -0.0034 0.0428 0.0010
C -1.082 -1.760 0.268 -0.0344 -0.0024 0.0203
N -3.600 -1.983 0.902 0.0220 0.0059 -0.0197
C -5.253 -0.791 -0.604 0.0222 0.0135 -0.0148
C -4.605 0.734 -2.716 0.0075 -0.0330 0.0391
C -2.039 0.865 -3.231 -0.0437 0.0455 -0.0427
C -0.330 -0.269 -1.778 0.0611 -0.0376 0.0310
C 2.503 -0.094 -2.348 -0.0224 0.0461 -0.0110
O 3.923 1.124 -0.445 -0.0025 0.0010 0.0094
C 3.240 3.680 -0.077 0.0173 0.0151 -0.0293
H 1.703 0.293 4.220 -0.0005 -0.0063 0.0032
H -0.923 -1.446 5.425 -0.0070 0.0043 0.0048
H 2.118 -2.648 5.896 0.0052 0.0018 0.0030
H -0.151 -4.901 2.422 -0.0074 -0.0228 0.0067
H 2.482 -3.300 1.231 0.0145 -0.0052 -0.0044
H -7.166 -1.008 -0.108 -0.0223 -0.0026 0.0065
H -6.051 1.674 -3.733 -0.0068 0.0067 -0.0105
H -1.515 2.097 -4.804 0.0065 -0.0065 0.0035
H 2.699 1.008 -4.122 -0.0005 -0.0041 0.0045
H 3.345 -1.852 -2.671 0.0111 -0.0287 0.0000
H 1.294 3.992 0.395 -0.0133 -0.0053 0.0054
H 3.590 4.813 -1.868 -0.0022 -0.0123 0.0163
H 4.428 4.493 1.388 0.0008 -0.0051 0.0008

Bond to hydrogen, length, relaxed length, force on H away from its neighbour:
C1–H12 2.071 2.057 -0.0065
C1–H13 2.033 2.055 0.0086
C1–H14 2.045 2.057 0.0040
C2–H15 1.990 2.060 0.0246
C2–H16 2.014 2.056 0.0154
C5–H17 1.988 2.045 0.0234
C6–H18 2.002 2.040 0.0134
C7–H19 2.066 2.047 -0.0049
C9–H20 2.098 2.071 -0.0060
C9–H21 1.976 2.060 0.0303
C11–H22 2.027 2.064 0.0132
C11–H23 2.148 2.070 -0.0204
C11–H24 2.054 2.052 -0.0010

## OCC/C=C/C=C\C=C/c1ccco1

Energy above the relaxed shape: 0.0139 hartree

28
positions, forces
O -1.466 0.109 -8.645 0.0021 0.0135 -0.0247
C 0.379 -1.647 -9.409 -0.0052 -0.0135 0.0239
C 2.506 -1.828 -7.437 -0.0283 0.0257 0.0007
C 1.545 -2.759 -4.992 -0.0029 0.0340 0.0360
C 1.138 -1.202 -2.937 -0.0021 -0.0262 -0.0170
C 0.088 -2.172 -0.567 0.0023 0.0313 0.0038
C -0.469 -0.655 1.479 0.0000 -0.0408 -0.0058
C -0.313 2.023 1.601 -0.0053 0.0065 0.0237
C -0.654 3.437 3.737 0.0099 -0.0050 -0.0409
C -0.846 2.522 6.224 -0.0154 0.0179 0.0353
C -0.280 0.400 7.517 0.0008 -0.0173 0.0184
C -1.015 0.725 10.146 0.0045 -0.0060 -0.0140
C -2.001 3.054 10.228 -0.0126 0.0411 0.0115
O -1.890 4.237 7.932 -0.0002 -0.0086 0.0012
H -2.027 -0.266 -6.998 -0.0028 -0.0075 0.0176
H 1.136 -1.053 -11.184 0.0019 0.0062 -0.0112
H -0.497 -3.518 -9.640 0.0031 0.0018 -0.0023
H 3.869 -3.050 -8.119 0.0321 -0.0252 -0.0161
H 3.310 0.057 -7.230 0.0014 -0.0005 0.0008
H 1.139 -4.729 -4.794 -0.0036 -0.0106 0.0002
H 1.597 0.806 -3.081 -0.0010 -0.0068 -0.0003
H -0.287 -4.173 -0.471 0.0004 -0.0023 0.0016
H -1.175 -1.672 3.154 0.0027 0.0090 -0.0087
H -0.050 3.054 -0.093 0.0019 0.0071 -0.0148
H -0.695 5.445 3.395 -0.0011 0.0040 0.0092
H 0.558 -1.241 6.727 0.0062 -0.0086 -0.0029
H -0.835 -0.528 11.753 0.0009 -0.0004 -0.0078
H -2.797 4.285 11.752 0.0102 -0.0189 -0.0175

Bond to hydrogen, length, relaxed length, force on H away from its neighbour:
O1–H15 1.780 1.817 0.0187
C2–H16 2.019 2.055 0.0124
C2–H17 2.079 2.069 -0.0027
C3–H18 1.954 2.064 0.0438
C3–H19 2.060 2.061 0.0002
C4–H20 2.021 2.052 0.0111
C5–H21 2.065 2.051 -0.0068
C6–H22 2.038 2.048 0.0023
C7–H23 2.083 2.044 -0.0123
C8–H24 2.000 2.045 0.0164
C9–H25 2.037 2.044 0.0024
C11–H26 2.005 2.031 0.0108
C12–H27 2.046 2.031 -0.0058
C13–H28 2.115 2.030 -0.0275

## CC(=O)C/C=N\OC(=O)CCCl

Energy above the relaxed shape: 0.0134 hartree

22
positions, forces
C 0.572 -2.997 -7.804 0.0226 -0.0004 0.0020
C -0.216 -3.614 -5.164 -0.0233 -0.0496 0.0164
O -1.002 -5.757 -4.583 0.0156 0.0381 -0.0124
C -0.074 -1.573 -3.176 0.0337 0.0086 -0.0266
C -1.038 -2.344 -0.699 0.0040 0.0444 0.0330
N -1.046 -0.864 1.292 0.0006 -0.0339 -0.0241
O 0.127 1.437 0.678 0.0040 0.0102 -0.0050
C 0.310 3.060 2.673 -0.0191 0.0164 0.0334
O 0.964 5.219 2.384 0.0026 -0.0187 -0.0123
C -0.596 2.108 5.308 0.0288 -0.0070 -0.0258
C 0.106 3.880 7.378 0.0279 0.0256 -0.0151
Cl 3.508 3.711 7.994 -0.0117 0.0003 -0.0022
H -0.534 -1.459 -8.574 -0.0024 0.0035 -0.0014
H 2.576 -2.361 -7.706 -0.0123 -0.0014 -0.0037
H 0.482 -4.656 -9.026 -0.0028 0.0031 0.0044
H 1.956 -0.914 -3.094 -0.0174 -0.0081 0.0039
H -0.970 0.086 -3.993 -0.0072 0.0046 0.0061
H -1.770 -4.192 -0.481 -0.0089 -0.0128 0.0057
H 0.197 0.234 5.571 -0.0003 -0.0010 0.0051
H -2.579 1.869 5.261 -0.0236 -0.0021 -0.0035
H -0.234 5.887 6.855 0.0000 -0.0168 0.0059
H -0.742 3.375 9.113 -0.0108 -0.0029 0.0162

Bond to hydrogen, length, relaxed length, force on H away from its neighbour:
C1–H13 2.045 2.060 0.0045
C1–H14 2.105 2.060 -0.0123
C1–H15 2.062 2.050 -0.0050
C4–H16 2.136 2.065 -0.0189
C4–H17 2.055 2.065 0.0044
C5–H18 2.000 2.044 0.0157
C10–H19 2.052 2.053 0.0015
C10–H20 1.998 2.064 0.0238
C11–H21 2.102 2.050 -0.0175
C11–H22 1.996 2.050 0.0194

## C=C/C=C\C=C/C(F)(F)F

Energy above the relaxed shape: 0.2658 hartree

17
positions, forces
C -1.454 6.705 -1.305 -0.0226 -0.0725 0.0277
C -0.591 4.244 -1.496 -0.1819 0.0907 0.2075
C -1.688 2.285 0.474 0.0184 0.0694 0.0362
C -0.485 0.104 0.895 -0.0272 -0.0466 0.0824
C 1.326 -1.193 -0.730 -0.0832 -0.0226 0.1283
C 1.554 -3.595 -0.185 0.1140 0.0866 -0.2492
C 1.112 -5.369 1.362 0.0169 -0.2029 0.1570
F -0.024 -4.789 3.590 -0.0215 -0.0156 -0.0229
F 0.370 -7.700 0.229 -0.0345 0.0446 0.0134
F 3.365 -6.352 2.267 0.0170 0.0151 0.0068
H -3.047 7.186 -0.038 0.0181 -0.0086 0.0019
H -1.270 8.048 -2.661 0.0221 0.0366 -0.0401
H 0.325 3.616 -2.768 0.1290 -0.0766 -0.1677
H -2.817 3.154 2.356 0.0239 -0.0232 -0.0640
H -1.173 -1.298 3.054 0.0212 0.0543 -0.0758
H 1.487 -0.319 -2.309 0.0379 0.0448 -0.1074
H 3.079 -4.698 -2.245 -0.0474 0.0264 0.0661

Bond to hydrogen, length, relaxed length, force on H away from its neighbour:
C1–H11 2.091 2.043 -0.0146
C1–H12 1.917 2.041 0.0561
C2–H13 1.689 2.045 0.2248
C3–H14 2.360 2.048 -0.0710
C4–H15 2.665 2.037 -0.0955
C5–H16 1.812 2.044 0.1186
C6–H17 2.790 2.042 -0.0851

## C#CCOOC

Energy above the relaxed shape: 0.0217 hartree

12
positions, forces
C -3.449 -2.625 1.067 -0.0006 0.0005 0.0000
C -1.328 -1.998 1.608 0.0265 -0.0105 0.0088
C 1.389 -1.449 2.327 -0.1112 0.1550 -0.0301
O 2.560 -0.069 0.267 0.0122 -0.0170 0.0010
O 1.318 2.358 -0.077 -0.0031 -0.0070 0.0097
C 0.498 2.380 -2.623 0.0006 -0.0017 0.0001
H -5.318 -3.179 0.592 -0.0004 0.0013 -0.0002
H 2.389 -2.912 2.707 0.0679 -0.0958 0.0218
H 1.232 -0.012 3.921 0.0082 -0.0249 -0.0119
H -0.365 4.230 -2.870 0.0002 0.0001 0.0005
H 2.097 2.178 -3.904 -0.0002 0.0000 0.0003
H -0.886 0.898 -2.963 -0.0002 -0.0001 0.0000

Bond to hydrogen, length, relaxed length, force on H away from its neighbour:
C1–H7 2.006 2.006 0.0001
C3–H8 1.812 2.060 0.1194
C3–H9 2.152 2.060 -0.0260
C6–H10 2.056 2.056 -0.0001
C6–H11 2.059 2.059 -0.0003
C6–H12 2.056 2.056 0.0002

## N#CCc1cccnc1CC#N

Energy above the relaxed shape: 0.1233 hartree

19
positions, forces
N 4.529 3.348 -4.323 -0.0545 -0.1096 0.2186
C 3.918 2.108 -1.842 0.0555 0.1107 -0.2190
C 3.240 0.864 0.537 -0.0020 -0.0016 -0.0004
C 0.410 0.666 0.877 -0.0017 -0.0002 0.0004
C -0.753 1.892 2.885 -0.0003 0.0005 -0.0001
C -3.351 1.707 3.189 0.0004 -0.0001 -0.0001
C -4.703 0.293 1.446 0.0004 0.0005 0.0005
N -3.624 -0.904 -0.493 0.0002 -0.0005 -0.0004
C -1.128 -0.727 -0.771 0.0005 0.0002 -0.0004
C -0.069 -2.132 -3.027 -0.0002 -0.0007 0.0003
C 1.742 -4.085 -2.278 -0.0005 0.0008 -0.0003
N 3.198 -5.572 -1.614 0.0004 -0.0003 0.0002
H 4.047 1.952 2.084 0.0010 0.0012 0.0010
H 4.125 -0.999 0.560 0.0008 -0.0010 -0.0004
H 0.371 2.988 4.195 -0.0001 0.0000 0.0000
H -4.305 2.639 4.733 0.0001 0.0000 0.0000
H -6.731 0.101 1.599 -0.0003 0.0000 0.0000
H -1.645 -3.013 -4.007 -0.0001 -0.0001 -0.0001
H 0.873 -0.842 -4.330 0.0003 0.0003 0.0000

Bond to hydrogen, length, relaxed length, force on H away from its neighbour:
C3–H13 2.056 2.056 0.0018
C3–H14 2.063 2.063 0.0012
C5–H15 2.045 2.045 -0.0001
C6–H16 2.040 2.040 0.0000
C7–H17 2.043 2.043 0.0003
C10–H18 2.054 2.054 0.0002
C10–H19 2.061 2.061 0.0003